Conformers (calculated, isolated molecules, atoms numbered as in the SMILES, hydrogens last, machine-learned potential, ±0.1 kcal/mol)

**CC(=O)OCC(=O)OC[SiH3]**

conformer,shape,relative energy (kcal/mol)
1,C1-C2-O4-C5 -175°; C2-O4-C5-C6 72°; O4-C5-C6-O7 8°; C5-C6-O8-C9 -180°; C6-O8-C9-Si10 -180°,0.00
2,C1-C2-O4-C5 -175°; C2-O4-C5-C6 69°; O4-C5-C6-O7 13°; C5-C6-O8-C9 -180°; C6-O8-C9-Si10 -87°,0.17
3,C1-C2-O4-C5 -175°; C2-O4-C5-C6 73°; O4-C5-C6-O7 5°; C5-C6-O8-C9 -179°; C6-O8-C9-Si10 88°,0.37
4,C1-C2-O4-C5 -178°; C2-O4-C5-C6 69°; O4-C5-C6-O7 -168°; C5-C6-O8-C9 -178°; C6-O8-C9-Si10 180°,0.57
5,C1-C2-O4-C5 178°; C2-O4-C5-C6 -70°; O4-C5-C6-O7 170°; C5-C6-O8-C9 180°; C6-O8-C9-Si10 89°,1.05

**CC(=O)OCOC(=O)CC(C)(C)C**

conformer,shape,relative energy (kcal/mol)
1,C1-C2-O4-C5 -175°; C2-O4-C5-O6 81°; O4-C5-O6-C7 82°; C5-O6-C7-O8 6°; O6-C7-C9-C10 100°,0.00
2,C1-C2-O4-C5 -178°; C2-O4-C5-O6 78°; O4-C5-O6-C7 81°; C5-O6-C7-O8 6°; O6-C7-C9-C10 99°,0.00
3,C1-C2-O4-C5 178°; C2-O4-C5-O6 -80°; O4-C5-O6-C7 171°; C5-O6-C7-O8 5°; O6-C7-C9-C10 96°,0.77
4,C1-C2-O4-C5 177°; C2-O4-C5-O6 -83°; O4-C5-O6-C7 -86°; C5-O6-C7-O8 -2°; O6-C7-C9-C10 95°,0.81
5,C1-C2-O4-C5 177°; C2-O4-C5-O6 -82°; O4-C5-O6-C7 -81°; C5-O6-C7-O8 -1°; O6-C7-C9-C10 -166°,0.89